Proton affinities of c1ccc(CCSCC2CC2)cc1, calculated (gas phase, 298.15 K, ±0.6 kcal/mol)

ion formed,atom,proton affinity (kcal/mol)
c1ccc(CC[SH+]CC2CC2)cc1,S,210.8